Enthalpies of isomers of C8H7F3N4O4S2 (computed, isolated molecules, 298.15 K, ±1.3 kJ/mol):

isomer,relative enthalpy (kJ/mol)
C#C[C@@H]1CS[C@H](OC(F)(F)F)[C@H]1S(=O)(=O)Nc1nnon1,0.0
C#C[C@@H]1CS[C@@H](OC(F)(F)F)[C@H]1S(=O)(=O)Nc1nnon1,0.3
C#C[C@@H]1CS[C@@H](OC(F)(F)F)[C@@H]1S(=O)(=O)Nc1nnon1,2.5
C#C[C@@H]1CS[C@H](OC(F)(F)F)[C@@H]1S(=O)(=O)Nc1nnon1,11.5